## Conformers (computed, isolated molecules, atoms numbered as in the SMILES, hydrogens last, machine-learned potential, ±0.4 kJ/mol)

### O/N=C\[C@H]1CC[C@H](C(F)F)C1

conformer: shape, ΔE (kJ/mol)
- 1: H12-O1-N2-C3 -179°; N2-C3-C4-C5 160°; C6-C7-C8-F9 59°, 0.00
- 2: H12-O1-N2-C3 178°; N2-C3-C4-C5 89°; C6-C7-C8-F9 177°, 0.02
- 3: H12-O1-N2-C3 180°; N2-C3-C4-C5 127°; C6-C7-C8-F9 177°, 0.21
- 4: H12-O1-N2-C3 -179°; N2-C3-C4-C5 -66°; C6-C7-C8-F9 -179°, 3.66
- 5: H12-O1-N2-C3 180°; N2-C3-C4-C5 -56°; C6-C7-C8-F9 179°, 5.90

### O/N=C\[C@H]1CC[C@@H](C(F)F)C1

- 1: H12-O1-N2-C3 -178°; N2-C3-C4-C5 152°; C6-C7-C8-F9 -65°, 0.00
- 2: H12-O1-N2-C3 -180°; N2-C3-C4-C5 129°; C6-C7-C8-F9 59°, 0.14
- 3: H12-O1-N2-C3 -178°; N2-C3-C4-C5 162°; C6-C7-C8-F9 -63°, 1.30
- 4: H12-O1-N2-C3 -179°; N2-C3-C4-C5 166°; C6-C7-C8-F9 -62°, 3.31
- 5: H12-O1-N2-C3 180°; N2-C3-C4-C5 -55°; C6-C7-C8-F9 -63°, 4.38

### O/N=C/[C@H]1CC[C@H](NCc2ccncn2)C1

- 1: H17-O1-N2-C3 180°; N2-C3-C4-C5 122°; C6-C7-N8-C9 80°; C7-N8-C9-C10 -175°; N8-C9-C10-C11 18°, 0.00
- 2: H17-O1-N2-C3 -179°; N2-C3-C4-C5 120°; C6-C7-N8-C9 69°; C7-N8-C9-C10 61°; N8-C9-C10-C11 -139°, 0.24
- 3: H17-O1-N2-C3 -180°; N2-C3-C4-C5 -121°; C6-C7-N8-C9 175°; C7-N8-C9-C10 -164°; N8-C9-C10-C11 -136°, 0.78
- 4: H17-O1-N2-C3 -180°; N2-C3-C4-C5 -6°; C6-C7-N8-C9 176°; C7-N8-C9-C10 -59°; N8-C9-C10-C11 129°, 2.79
- 5: H17-O1-N2-C3 -180°; N2-C3-C4-C5 116°; C6-C7-N8-C9 68°; C7-N8-C9-C10 -73°; N8-C9-C10-C11 137°, 3.32